Computed reaction enthalpies from bond strengths (gas phase, 298.15 K, bond dissociation enthalpies in kJ/mol, ±2 kJ/mol)

CN(C=CCO)CCCl + N (ammonia) -> NCCCl + CNC=CCO: ΔH 20 kJ/mol
  broken: C-N in CN(C=CCO)CCCl 289, N-H in N (ammonia) 449
  formed: C-N in NCCCl 360, N-H in CNC=CCO 358

CN(C=CF)COc1ccccc1 + F (hydrogen fluoride) -> Fc1ccccc1 (fluorobenzene) + CN(C=CF)CO: ΔH 16 kJ/mol
  broken: C-O in CN(C=CF)COc1ccccc1 425, F-H in F (hydrogen fluoride) 570
  formed: C-F in Fc1ccccc1 (fluorobenzene) 530, O-H in CN(C=CF)CO 449